**Tautomers, calculated (isolated molecules, 298.15 K, ±0.02 eV)**

tautomer A,tautomer B,ΔH (A to B) (eV),ΔG (A to B) (eV)
COC(=O)c1ccnc(C(C)C)n1,C=C(C)C1=NC=CC(=C(O)OC)N1,1.862,1.831
COC(=O)c1ccnc(C(C)C)n1,C=C(C)C1=NC=CC(C(=O)OC)N1,1.067,1.052
COC(=O)c1ccnc(C(C)C)n1,COC(=O)C1=NC(=C(C)C)NC=C1,0.938,0.892
COC(=O)c1ccnc(C(C)C)n1,COC(=O)C1=CC=NC(=C(C)C)N1,0.832,0.787
CC(=O)c1c(N)nn(B(O)O)c1C=O,C=C(O)c1c(N)nn(B(O)O)c1C=O,0.492,0.482
CC(=O)c1c(N)nn(B(O)O)c1C=O,C=C(O)c1c(C=O)n(B(O)O)[nH]c1=N,1.278,1.302
CC(=O)c1c(N)nn(B(O)O)c1C=O,CC(=O)c1c(C=O)n(B(O)O)[nH]c1=N,0.933,0.914
CC(=O)CCC(=O)OC(C)CF,C=C(O)CC=C(O)OC(C)CF,1.681,1.696
CC(=O)CCC(=O)OC(C)CF,C=C(O)CCC(=O)OC(C)CF,0.519,0.540
CC(=O)CCC(=O)OC(C)CF,CC(=O)CC=C(O)OC(C)CF,1.074,1.087
CC(=O)CCC(=O)OC(C)CF,CC(O)=CC=C(O)OC(C)CF,1.459,1.458
O=CC(CCCl)C(F)(F)F,OC=C(CCCl)C(F)(F)F,0.213,0.236
NC(=O)CC(=O)CCl,NC(O)=CC(O)=CCl,0.917,0.943
NC(=O)CC(=O)CCl,NC(=O)C=C(O)CCl,-0.138,-0.123
NC(=O)CC(=O)CCl,NC(O)=CC(=O)CCl,0.032,0.038
NC(=O)CC(=O)CCl,N=C(O)CC(=O)CCl,0.558,0.555
CN(C)C1CCC(C#N)C1=O,CN(C)C1=C(O)C(C#N)CC1,0.205,0.181
CN(C)C1CCC(C#N)C1=O,CN(C)C1CCC(C#N)=C1O,0.019,0.019
CC#CCC(=O)C=C(O)OC,CC#CC=C(O)CC(=O)OC,-0.142,-0.173
CC#CCC(=O)C=C(O)OC,CC#CCC(O)=CC(=O)OC,-0.406,-0.423
CC#CCC(=O)C=C(O)OC,CC#CCC(=O)CC(=O)OC,-0.323,-0.370
CC#CCC(=O)C=C(O)OC,CC#CC=C(O)C=C(O)OC,0.570,0.557